Enthalpies of homolysis, calculated (isolated molecules, 298.15 K, some bonds left out, machine-learned potential, ±0.5 kcal/mol)

**CC(=O)NCC(=O)C(=O)O**

| bond | radicals formed | enthalpy of homolysis (kcal/mol) |
| --- | --- | --- |
| N-H | CC(=O)[N]CC(=O)C(=O)O + hydrogen atom ([H]) | 108.6 |
| C-O | CC(=O)NCC(=O)[C]=O + hydroxyl radical ([OH]) | 107.8 |
| C-H | [CH2]C(=O)NCC(=O)C(=O)O + hydrogen atom ([H]) | 98.6 |
| C-N | acetyl radical (C[C]=O) + [NH]CC(=O)C(=O)O | 96.6 |
| C-C | methyl radical ([CH3]) + O=[C]NCC(=O)C(=O)O | 89.6 |
| C-N | CC([NH])=O + [CH2]C(=O)C(=O)O | 87.1 |
| C-C | CC(=O)NC[C]=O + O=[C]O | 81.2 |
| C-C | [CH2]NC(C)=O + O=[C]C(=O)O | 80.4 |

**COc1ccc(C(=O)O)cn1**

| bond | radicals formed | enthalpy of homolysis (kcal/mol) |
| --- | --- | --- |
| C-H | COc1[c]cc(C(=O)O)cn1 + hydrogen atom ([H]) | 115.1 |
| C-H | COc1c[c]c(C(=O)O)cn1 + hydrogen atom ([H]) | 113.9 |
| O-H | COc1ccc(C([O])=O)cn1 + hydrogen atom ([H]) | 110.1 |
| C-O | COc1ccc([C]=O)cn1 + hydroxyl radical ([OH]) | 109.5 |
| C-C | COc1cc[c]cn1 + O=[C]O | 109.3 |
| C-H | COc1ccc(C(=O)O)[c]n1 + hydrogen atom ([H]) | 109.0 |
| C-O | methoxy radical (C[O]) + O=C(O)c1cc[c]nc1 | 106.1 |
| C-H | [CH2]Oc1ccc(C(=O)O)cn1 + hydrogen atom ([H]) | 98.8 |
| C-O | methyl radical ([CH3]) + [O]c1ccc(C(=O)O)cn1 | 76.0 |